**Electron affinities of radicals, computed (gas phase, 298.15 K, ±3 kJ/mol)**

radical	anion	electron affinity (kJ/mol)
N#Cc1ccc(C2[CH]C(=O)N2)cc1	N#Cc1ccc(C2[CH-]C(=O)N2)cc1	224.6
N#Cc1ccc(C2NC(=O)[C]2CO)cc1	N#Cc1ccc(C2NC(=O)[C-]2CO)cc1	249.3
N#Cc1ccc(C2NC(=O)C2C[O])cc1	N#Cc1ccc(C2NC(=O)C2C[O-])cc1	273.9
N#Cc1ccc(C2CC(=O)[N]2)cc1	N#Cc1ccc(C2CC(=O)[N-]2)cc1	326.9
N#Cc1ccc(C2[N]C(=O)C2CO)cc1	N#Cc1ccc(C2[N-]C(=O)C2CO)cc1	349.7